**Computed geometry and vibrations (gas phase, Å, at the energy minimum)**

**CC(=O)CCC(=O)O[C@H](C)CS, C8H14O3S**

Frequencies (harmonic, cm-1): 16, 38, 46, 70, 86, 108, 134, 162, 198, 235, 254, 276, 314, 320, 386, 430, 446, 462, 496, 588, 613, 686, 740, 780, 795, 852, 877, 927, 946, 965, 979, 1003, 1047, 1087, 1098, 1124, 1161, 1189, 1212, 1252, 1256, 1264, 1289, 1377, 1385, 1386, 1405, 1415, 1421, 1449, 1468, 1470, 1474, 1487, 1497, 1504, 1770, 1789, 2701, 3044, 3044, 3051, 3061, 3068, 3095, 3106, 3117, 3118, 3130, 3133, 3139, 3166
Zero-point energy: 133.6 kcal/mol
Entropy at 298.15 K (vibrations below 60 cm^-1 counted as 60): 505.3 J/(mol K)
Rotational constants (GHz): 1.170, 0.515, 0.395

26
CC(=O)CCC(=O)O[C@H](C)CS C8H14O3S
H -1.751 -2.958 -0.581
C -0.787 1.619 -0.091
H -1.153 2.256 -0.898
H 1.282 3.213 3.219
H 1.771 1.591 3.783
H -1.764 -1.930 -2.960
C -0.663 -2.942 -0.639
C 0.593 1.585 2.003
O 1.127 0.550 -1.067
H 0.998 2.771 0.287
H -0.391 3.296 1.218
C 0.121 2.413 0.828
H -1.646 1.221 0.442
O 0.176 0.461 2.189
S 0.059 -2.966 1.021
H 0.872 -1.661 -1.427
C -0.678 -1.863 -2.917
H -0.336 -3.868 -1.110
C -0.028 0.482 -0.728
O -0.808 -0.595 -0.887
H -0.327 -1.735 1.380
H -0.253 -2.745 -3.394
C 1.608 2.219 2.913
H 2.546 2.338 2.369
C -0.209 -1.769 -1.481
H -0.358 -0.984 -3.474

**C[Si](C)(C)COCC1CCC1, C9H20OSi**

Frequencies (harmonic, cm-1): 20, 44, 50, 96, 110, 136, 143, 156, 158, 172, 188, 202, 216, 236, 312, 319, 333, 558, 605, 646, 678, 687, 702, 718, 722, 765, 778, 788, 825, 865, 885, 887, 908, 908, 940, 958, 976, 1000, 1095, 1126, 1158, 1175, 1205, 1238, 1251, 1253, 1260, 1271, 1275, 1286, 1287, 1294, 1308, 1315, 1390, 1419, 1457, 1461, 1461, 1467, 1471, 1478, 1483, 1484, 1491, 1513, 1521, 2951, 2965, 2988, 3000, 3027, 3028, 3028, 3053, 3063, 3066, 3070, 3108, 3110, 3111, 3112, 3114, 3116, 3117, 3125, 3136
Zero-point energy: 171.4 kcal/mol
Entropy at 298.15 K (vibrations below 60 cm^-1 counted as 60): 518.2 J/(mol K)
Rotational constants (GHz): 1.806, 0.415, 0.403

31
C[Si](C)(C)COCC1CCC1 C9H20OSi
C -2.291 -2.114 -0.080
C -1.245 -2.223 1.798
O 0.258 -0.582 -0.182
H 0.942 3.348 1.485
H -0.821 -3.690 0.244
H -3.397 -1.513 1.804
H 1.987 1.962 1.799
H 2.695 2.578 -2.375
H 0.237 1.750 1.745
H -0.403 2.224 -2.437
C -0.888 -2.604 0.344
H 2.532 3.872 -1.192
H -2.250 -1.066 -0.371
H -3.162 -3.255 1.573
H 3.558 2.485 -0.839
H 1.242 -2.351 0.191
H -0.908 -2.882 2.595
C 0.328 -1.988 -0.297
H 2.308 -0.278 -0.296
H -0.926 -1.203 2.007
H 0.384 -2.267 -1.358
H -1.275 1.914 -0.936
C -0.428 2.446 -1.369
H -2.821 -2.685 -0.840
C -2.735 -2.270 1.391
C 2.622 2.791 -1.307
C 1.075 2.283 1.294
Si 1.157 1.926 -0.535
H -0.604 3.517 -1.254
H 1.453 -0.192 -1.834
C 1.377 0.067 -0.768

**CN1C[C@H](C(F)F)c2ccnnc21, C8H9F2N3**

Frequencies (harmonic, cm-1): 71, 75, 98, 127, 157, 234, 253, 263, 330, 354, 393, 456, 544, 562, 566, 597, 616, 707, 777, 800, 862, 889, 926, 970, 994, 1032, 1044, 1107, 1107, 1127, 1145, 1154, 1174, 1215, 1215, 1247, 1258, 1288, 1313, 1343, 1383, 1395, 1433, 1439, 1449, 1488, 1501, 1518, 1545, 1603, 1668, 2990, 3001, 3096, 3103, 3107, 3111, 3162, 3195, 3210
Zero-point energy: 106.9 kcal/mol
Entropy at 298.15 K (vibrations below 60 cm^-1 counted as 60): 434.7 J/(mol K)
Rotational constants (GHz): 1.204, 0.700, 0.474

22
CN1C[C@H](C(F)F)c2ccnnc21 C8H9F2N3
C 0.580 0.709 -1.308
H 0.482 -1.440 -1.780
C -0.030 -0.923 0.279
H 0.173 1.298 -2.128
H 0.629 2.888 1.299
C 0.187 0.315 0.915
H 1.663 0.615 -1.451
H -0.229 -2.570 3.178
N 0.284 1.328 -0.018
C -0.113 -1.765 2.466
F -2.026 -1.918 -1.563
N 0.277 0.503 2.217
H -2.126 0.038 -1.197
N 0.114 -0.580 3.005
C -1.486 -0.680 -1.710
H 0.735 3.314 -0.420
H -0.378 -3.005 0.696
C -0.196 -2.011 1.079
C -0.059 -0.689 -1.206
C 0.968 2.555 0.324
F -1.502 -0.395 -3.038
H 2.054 2.413 0.362

**C[Si](C)(C)c1cccc2c1CC2, C11H16Si**

Frequencies (harmonic, cm-1): 20, 80, 100, 154, 163, 169, 180, 183, 197, 197, 215, 250, 254, 366, 456, 477, 481, 577, 638, 655, 676, 700, 703, 717, 750, 767, 777, 802, 833, 861, 863, 867, 904, 927, 955, 989, 1043, 1055, 1093, 1147, 1165, 1193, 1209, 1216, 1229, 1274, 1286, 1287, 1294, 1351, 1435, 1457, 1460, 1460, 1467, 1470, 1470, 1478, 1488, 1498, 1614, 1642, 3026, 3026, 3027, 3057, 3066, 3105, 3107, 3108, 3110, 3112, 3113, 3114, 3122, 3162, 3181, 3196
Zero-point energy: 147.7 kcal/mol
Entropy at 298.15 K (vibrations below 60 cm^-1 counted as 60): 480.8 J/(mol K)
Rotational constants (GHz): 1.296, 0.612, 0.481

28
C[Si](C)(C)c1cccc2c1CC2 C11H16Si
C -2.151 -0.985 -0.941
H 2.401 -0.530 -1.273
C -1.118 -0.558 1.553
H 1.809 -0.205 2.956
H -2.825 -0.275 -2.929
H 3.635 -0.018 -0.122
C -0.318 -0.157 0.467
H 2.652 -1.447 0.211
C -2.085 -0.919 -2.456
H -2.934 -1.428 2.278
C -0.670 -0.259 -2.270
H -0.754 -0.410 2.562
C 1.345 2.319 -0.136
H 2.771 1.227 2.598
C 2.633 -0.442 -0.211
H 1.064 1.395 2.998
H 1.107 2.244 -1.198
H 0.157 -0.843 -2.674
C -2.931 -1.377 0.132
H 2.314 2.811 -0.045
H -0.597 0.764 -2.638
C -0.902 -0.402 -0.773
H -3.906 -1.833 0.025
C 1.788 0.772 2.471
C -2.378 -1.146 1.395
H -2.071 -1.882 -2.965
H 0.595 2.959 0.330
Si 1.370 0.627 0.657

**N#Cc1csc(O)n1, C4H2N2OS**

Frequencies (harmonic, cm-1): 138, 150, 274, 374, 413, 440, 492, 540, 587, 600, 674, 730, 761, 871, 977, 1144, 1188, 1336, 1416, 1540, 1581, 2289, 3269, 3786
Zero-point energy: 36.6 kcal/mol
Entropy at 298.15 K (vibrations below 60 cm^-1 counted as 60): 344.4 J/(mol K)
Rotational constants (GHz): 4.163, 1.242, 0.957

10
N#Cc1csc(O)n1 C4H2N2OS
N -1.949 0.987 2.552
H 0.669 1.417 -2.554
C 0.615 0.123 -1.221
H 0.135 -1.894 1.555
C 0.193 -1.167 0.764
S 1.119 -1.434 -0.658
N -0.166 0.795 -0.443
C -1.259 0.579 1.717
O 1.051 0.543 -2.409
C -0.408 0.052 0.696

**C=CC[C@](O)(CN(C)C)OC, C8H17NO2**

Frequencies (harmonic, cm-1): 50, 68, 83, 100, 103, 171, 194, 225, 247, 254, 267, 311, 361, 384, 396, 426, 451, 453, 547, 621, 678, 705, 808, 865, 902, 919, 936, 965, 1032, 1059, 1069, 1072, 1088, 1124, 1127, 1136, 1183, 1191, 1210, 1223, 1237, 1289, 1312, 1318, 1330, 1352, 1389, 1443, 1457, 1466, 1467, 1473, 1480, 1492, 1498, 1506, 1512, 1515, 1523, 1524, 1692, 2960, 2963, 3005, 3026, 3046, 3080, 3088, 3096, 3103, 3108, 3128, 3139, 3140, 3162, 3173, 3233, 3599
Zero-point energy: 156.3 kcal/mol
Entropy at 298.15 K (vibrations below 60 cm^-1 counted as 60): 473.2 J/(mol K)
Rotational constants (GHz): 1.250, 0.868, 0.591

28
C=CC[C@](O)(CN(C)C)OC C8H17NO2
H 3.018 0.504 0.466
H 0.878 -1.065 -1.162
O 0.129 -1.500 -0.718
C -0.357 -1.192 3.356
C -0.582 -0.439 -0.153
H -2.800 -0.263 -2.559
C -0.448 -1.598 2.090
C -2.399 -0.766 -1.683
C -1.337 -0.968 1.066
H 0.294 -1.688 4.061
H 3.429 1.303 -1.056
H 1.745 1.812 -2.642
H -3.226 -1.003 -1.010
C 0.396 0.679 0.214
H -2.051 -1.713 0.710
H -0.940 -0.355 3.720
H -1.905 -0.145 1.504
H 0.895 0.385 1.136
H 2.636 2.224 0.234
H 0.148 -2.436 1.749
H 0.890 2.806 -1.444
C 0.995 1.791 -1.853
N 1.408 0.843 -0.824
O -1.483 0.136 -1.088
H -0.162 1.604 0.403
H 0.042 1.484 -2.271
H -1.902 -1.685 -1.989
C 2.688 1.243 -0.261